# Computed tautomers (isolated molecules, 298.15 K, from a machine-learned potential, ±0.7 kcal/mol)

tautomer A: tautomer B | ΔH (A to B) (kcal/mol) | ΔG (A to B) (kcal/mol)
CC(=O)Oc1cccc2ccc(O)cc12: C=C(O)Oc1cccc2c1CC(=O)C=C2 | 32.3 | 32.2
CC(=O)Oc1cccc2ccc(O)cc12: C=C(O)Oc1cccc2ccc(O)cc12 | 23.6 | 24.2
CC(=O)Oc1cccc2ccc(O)cc12: CC(=O)Oc1cccc2c1CC(=O)C=C2 | 7.6 | 7.2
CC(C)(C)CC(=O)SCC(F)F: CC(C)(C)C=C(O)SCC(F)F | 21.6 | 21.6
O=C(Nc1cscc1OC(F)(F)F)c1ccccc1: OC(=Nc1cscc1OC(F)(F)F)c1ccccc1 | 12.0 | 12.1
O=C(Nc1n[nH]c(CC(F)F)n1)OCCCO: O=C(Nc1nc(CC(F)F)n[nH]1)OCCCO | -0.3 | -1.4
O=C(Nc1n[nH]c(CC(F)F)n1)OCCCO: OCCCOC(O)=NC1=NNC(=CC(F)F)N1 | 35.4 | 35.2
O=C(Nc1n[nH]c(CC(F)F)n1)OCCCO: O=C(Nc1nnc(CC(F)F)[nH]1)OCCCO | 5.5 | 4.7
O=C(Nc1n[nH]c(CC(F)F)n1)OCCCO: OCCCOC(O)=Nc1n[nH]c(CC(F)F)n1 | 14.4 | 14.4